Conformers, calculated (gas phase, atoms numbered as in the SMILES, hydrogens last, ±0.4 kJ/mol)

O=C(Oc1ccc2ccccc2c1)c1cccs1

conformer: shape | energy above the lowest (kJ/mol)
- 1: O1-C2-O3-C4 0°; C2-O3-C4-C5 61°; O1-C2-C14-C15 0° | 0.00
- 2: O1-C2-O3-C4 -1°; C2-O3-C4-C5 -129°; O1-C2-C14-C15 180° | 1.97
- 3: O1-C2-O3-C4 140°; C2-O3-C4-C5 141°; O1-C2-C14-C15 163° | 24.52

CS(=O)(=O)c1c(C#N)nsc1/C=N/O

- 1: C1-S2-C5-C6 68°; S10-C11-C12-N13 -2°; C12-N13-O14-H19 -179° | 0.00
- 2: C1-S2-C5-C6 1°; S10-C11-C12-N13 0°; C12-N13-O14-H19 180° | 11.14
- 3: C1-S2-C5-C6 100°; S10-C11-C12-N13 -138°; C12-N13-O14-H19 178° | 21.64

CS(=O)(=O)c1c(C#N)nsc1/C=N\O

- 1: C1-S2-C5-C6 -68°; S10-C11-C12-N13 1°; C12-N13-O14-H19 -180° | 0.00
- 2: C1-S2-C5-C6 78°; S10-C11-C12-N13 -96°; C12-N13-O14-H19 178° | 23.39